Tautomers, calculated (gas phase, 298.15 K, machine-learned potential, ±3 kJ/mol)

tautomer A: tautomer B; ΔH (A to B) (kJ/mol); ΔG (A to B) (kJ/mol)
CC(C)(C)C(=N)C(O)OCc1ccccc1: CC(C)(C)C(N)C(=O)OCc1ccccc1; -81; -81
CC(C)(C)C(N)=C(O)OCc1ccccc1: CC(C)(C)C(N)C(=O)OCc1ccccc1; -114; -111